# Reaction energies (computed, gas phase, 298.15 K, from a machine-learned potential, ±3 kJ/mol)

reaction: type; heat of reaction (kJ/mol); ΔG (kJ/mol)
CC(=O)CC(CC=O)CC(=O)O + water (O) → CC(O)(O)CC(CC=O)CC(=O)O: hydration of the carbonyl group; -15.2; 36.7
CC(=O)CC(CC=O)CC(=O)O + methylamine (CN) → CN=C(C)CC(CC=O)CC(=O)O + water (O): imine formation with methylamine; -2.2; 2.9
CC(=O)CC(CC=O)CC(=O)O + methanol (CO) → COC(O)CC(CC(C)=O)CC(=O)O: addition of methanol to the carbonyl group; -50.7; 6.2
CC(=O)CC(CC=O)CC(=O)O + methylamine (CN) → CN=CCC(CC(C)=O)CC(=O)O + water (O): imine formation with methylamine; -17.7; -11.6
CC(=O)CC(CC=O)COC(F)(F)F + hydrogen ([H][H]) → CC(O)CC(CC=O)COC(F)(F)F: hydrogenation of the C=O bond; -47.8; -5.6
CC(=O)CC(CC=O)COC(F)(F)F + hydrogen cyanide (C#N) → CC(=O)CC(COC(F)(F)F)CC(O)C#N: addition of hydrogen cyanide to the carbonyl group; -51.3; 2.5
CC(=O)CC(CC=O)COC(F)(F)F + methane (C) → acetone (CC(C)=O) + CC(CC=O)COC(F)(F)F: exchange of groups with methane; 12.7; 2.7
CC(=O)CC(CC=O)COC(F)(F)F + chlorine (ClCl) → CC(=O)C(Cl)C(CC=O)COC(F)(F)F + hydrogen chloride (Cl): chlorination of a saturated carbon; -111.6; -107.5
CC(=O)CC(CC=O)c1ccc(C(F)(F)F)cc1 + nitric acid (O[N+](=O)[O-]) → CC(=O)CC(CC=O)c1ccc(C(F)(F)F)cc1[N+](=O)[O-] + water (O): nitration of the aromatic ring with nitric acid; -107.0; -98.1
CC(=O)CC(CC=O)c1ccc(C(F)(F)F)cc1 + hydroxylamine (NO) → CC(=O)CC(CC=NO)c1ccc(C(F)(F)F)cc1 + water (O): oxime formation; -50.5; -42.8
CC(=O)CC(CC=O)c1ccc(C(F)(F)F)cc1 + chlorine (ClCl) → CC(=O)C(Cl)C(CC=O)c1ccc(C(F)(F)F)cc1 + hydrogen chloride (Cl): chlorination of a saturated carbon; -114.0; -109.2
CC(=O)CC(CC=O)c1ccc(C(F)(F)F)cc1 + chlorine (ClCl) → O=CCC(CC(=O)CCl)c1ccc(C(F)(F)F)cc1 + hydrogen chloride (Cl): chlorination of a saturated carbon; -102.5; -97.7
CC(=O)CC(N)CC=O + hydroxylamine (NO) → CC(CC(N)CC=O)=NO + water (O): oxime formation; -42.0; -36.1
CC(=O)CC(N)CC=O + methane (C) → acetaldehyde (CC=O) + CCC(N)CC=O: exchange of groups with methane; 41.0; 32.6
CC(=O)CC(N)CC=O + chlorine (ClCl) → CC(=O)CC(N)C(Cl)C=O + hydrogen chloride (Cl): chlorination of a saturated carbon; -121.4; -119.1
CC(=O)CC(N)CC=O + methanol (CO) → COC(C)(O)CC(N)CC=O: addition of methanol to the carbonyl group; -32.5; 25.5
CC(=O)NC(C)CC=O + methane (C) → propanal (CCC=O) + CCNC(C)=O: exchange of groups with methane; 25.0; 12.4
CC(=O)NC(C)CC=O + water (O) → CC(=O)NC(C)CC(O)O: hydration of the carbonyl group; -42.0; 11.2
CC(=O)NC(C)CC=O + chlorine (ClCl) → CC(=O)NC(C)(Cl)CC=O + hydrogen chloride (Cl): chlorination of a saturated carbon; -121.7; -118.1
CC(=O)NC(C)CC=O + chlorine (ClCl) → CC(CC=O)NC(=O)CCl + hydrogen chloride (Cl): chlorination of a saturated carbon; -109.7; -105.9
CC(=O)NC(CC=O)COC(C)=O + hydrogen peroxide (OO) → CC(=O)NC(COC(C)=O)CC(=O)O + water (O): oxidation of the C(=O)-H group with hydrogen peroxide; -363.3; -359.2
CC(=O)NC(CC=O)COC(C)=O + hydrogen cyanide (C#N) → CC(=O)NC(COC(C)=O)CC(O)C#N: addition of hydrogen cyanide to the carbonyl group; -46.1; 4.0
CC(=O)NC(CC=O)COC(C)=O + hydrogen ([H][H]) → CC(=O)NC(CCO)COC(C)=O: hydrogenation of the C=O bond; -88.4; -48.0
CC(=O)NC(CC=O)COC(C)=O + methane (C) → CC(=O)NCCOC(C)=O + propanal (CCC=O): exchange of groups with methane; 24.4; 11.9
CC(=O)NCC(C#N)CC=O + hydrogen peroxide (OO) → CC(=O)NCC(C#N)CC(=O)O + water (O): oxidation of the C(=O)-H group with hydrogen peroxide; -369.4; -363.4
CC(=O)NCC(C#N)CC=O + methane (C) → ethane (CC) + N#CC(CC=O)CNC=O: exchange of groups with methane; 44.9; 41.4
CC(=O)NCC(C#N)CC=O + hydrogen cyanide (C#N) → CC(=O)NCC(C#N)CC(O)C#N: addition of hydrogen cyanide to the carbonyl group; -63.1; -12.2
CC(=O)NCC(C#N)CC=O + water (O) → CC(=O)NCC(CC=O)C(N)=O: addition of water to the C≡N bond; -89.5; -39.9
CC(=O)NCC(C)CC=O + methane (C) → ethane (CC) + CC(CC=O)CNC=O: exchange of groups with methane; 37.6; 38.3
CC(=O)NCC(C)CC=O + hydrogen peroxide (OO) → CC(=O)NCC(C)CC(=O)O + water (O): oxidation of the C(=O)-H group with hydrogen peroxide; -370.9; -364.6
CC(=O)NCC(C)CC=O + methane (C) → CCCC=O + CCNC(C)=O: exchange of groups with methane; 24.3; 10.8
CC(=O)NCC(C)CC=O + hydrogen cyanide (C#N) → CC(=O)NCC(C)CC(O)C#N: addition of hydrogen cyanide to the carbonyl group; -68.4; -15.3